## Computed heats of reaction (isolated molecules, 298.15 K, ±4 kJ/mol)

reaction,ΔH (kJ/mol),ΔG (kJ/mol)
CSc1cc(C#N)cc(-c2ccccc2)c1 + ClCl (chlorine) ⇌ N#Cc1cc(SCCl)cc(-c2ccccc2)c1 + Cl (hydrogen chloride),-108.3,-104.8
CSc1cc(C#N)cc(-c2ccccc2)c1 + C (methane) ⇌ C#N (hydrogen cyanide) + CSc1cc(C)cc(-c2ccccc2)c1,40.7,34.5
CSc1cc(C#N)cc(N(C)C)c1 + ClCl (chlorine) ⇌ CSc1cc(C#N)cc(N(C)C)c1Cl + Cl (hydrogen chloride),-98.8,-94.0
CSc1cc(C#N)cc(N(C)C)c1 + ClCl (chlorine) ⇌ CN(C)c1cc(C#N)cc(SCCl)c1 + Cl (hydrogen chloride),-109.4,-106.3
CSc1cc(C(=O)O)cc(C(C)(C)C)c1 + OO (hydrogen peroxide) ⇌ CS(=O)c1cc(C(=O)O)cc(C(C)(C)C)c1 + O (water),-211.5,-205.5
CSc1cc(C(=O)O)cc(C(C)(C)C)c1 + ClCl (chlorine) ⇌ CSc1cc(C(=O)O)c(Cl)c(C(C)(C)C)c1 + Cl (hydrogen chloride),-77.7,-74.2
CSc1cc(C(C)=O)cc(C(C)=O)c1 + C (methane) ⇌ CC (ethane) + CSc1cc(C=O)cc(C(C)=O)c1,37.6,34.2
CSc1cc(C(C)=O)cc(C(C)=O)c1 + CN (methylamine) ⇌ CN=C(C)c1cc(SC)cc(C(C)=O)c1 + O (water),-1.0,4.2